Conformers, computed (isolated molecules, atoms numbered as in the SMILES, hydrogens last, ±0.1 kcal/mol)

O=C(/C=C\CBr)CF

conformer,shape,ΔE (kcal/mol)
1,O1-C2-C3-C4 -15°; C3-C4-C5-Br6 -128°; O1-C2-C7-F8 178°,0.00
2,O1-C2-C3-C4 -15°; C3-C4-C5-Br6 -121°; O1-C2-C7-F8 0°,1.44
3,O1-C2-C3-C4 -148°; C3-C4-C5-Br6 124°; O1-C2-C7-F8 -153°,3.14

O=CCN(C=O)Cc1ccc(C(F)(F)F)cc1

conformer,shape,ΔE (kcal/mol)
1,O1-C2-C3-N4 0°; C2-C3-N4-C5 -99°; C3-N4-C5-O6 -4°; C3-N4-C7-C8 65°; N4-C7-C8-C9 -133°,0.00
2,O1-C2-C3-N4 0°; C2-C3-N4-C5 -108°; C3-N4-C5-O6 -2°; C3-N4-C7-C8 62°; N4-C7-C8-C9 -132°,0.04
3,O1-C2-C3-N4 1°; C2-C3-N4-C5 -116°; C3-N4-C5-O6 -174°; C3-N4-C7-C8 71°; N4-C7-C8-C9 -115°,0.80
4,O1-C2-C3-N4 -146°; C2-C3-N4-C5 -104°; C3-N4-C5-O6 174°; C3-N4-C7-C8 -77°; N4-C7-C8-C9 -69°,1.02
5,O1-C2-C3-N4 130°; C2-C3-N4-C5 105°; C3-N4-C5-O6 -1°; C3-N4-C7-C8 -65°; N4-C7-C8-C9 123°,1.51

CN(C)CC(=O)SCO

conformer,shape,ΔE (kcal/mol)
1,C1-N2-C4-C5 -158°; N2-C4-C5-O6 -155°; C4-C5-S7-C8 174°; C5-S7-C8-O9 67°; S7-C8-O9-H20 -71°; hydrogen bond O9-H···O6 2.13 Å,0.00
2,C1-N2-C4-C5 65°; N2-C4-C5-O6 3°; C4-C5-S7-C8 -176°; C5-S7-C8-O9 -68°; S7-C8-O9-H20 71°; hydrogen bond O9-H···O6 2.16 Å,1.67
3,C1-N2-C4-C5 -69°; N2-C4-C5-O6 67°; C4-C5-S7-C8 176°; C5-S7-C8-O9 66°; S7-C8-O9-H20 -70°; hydrogen bond O9-H···O6 2.13 Å,2.05
4,C1-N2-C4-C5 -69°; N2-C4-C5-O6 -14°; C4-C5-S7-C8 173°; C5-S7-C8-O9 68°; S7-C8-O9-H20 -70°; hydrogen bond O9-H···O6 2.14 Å,2.28
5,C1-N2-C4-C5 72°; N2-C4-C5-O6 -97°; C4-C5-S7-C8 -176°; C5-S7-C8-O9 -66°; S7-C8-O9-H20 70°; hydrogen bond O9-H···O6 2.12 Å,2.40

COC(=O)c1ccc(NC(=O)[C@H]2CCCC[C@]34CCC[C@@H]3C[C@H]24)[nH]1

conformer,shape,ΔE (kcal/mol)
1,C1-O2-C3-O4 0°; O2-C3-C5-C6 0°; C7-C8-N9-C10 180°; C8-N9-C10-O11 1°; N9-C10-C12-C13 -35°; hydrogen bond N24-H···O11 2.06 Å,0.00
2,C1-O2-C3-O4 0°; O2-C3-C5-C6 -1°; C7-C8-N9-C10 -176°; C8-N9-C10-O11 -4°; N9-C10-C12-C13 -117°; hydrogen bond N24-H···O11 2.06 Å,0.03
3,C1-O2-C3-O4 0°; O2-C3-C5-C6 179°; C7-C8-N9-C10 179°; C8-N9-C10-O11 2°; N9-C10-C12-C13 -33°; hydrogen bond N24-H···O11 2.04 Å,0.46
4,C1-O2-C3-O4 0°; O2-C3-C5-C6 -180°; C7-C8-N9-C10 -174°; C8-N9-C10-O11 -4°; N9-C10-C12-C13 -119°; hydrogen bond N24-H···O11 2.04 Å,0.48
5,C1-O2-C3-O4 0°; O2-C3-C5-C6 0°; C7-C8-N9-C10 -177°; C8-N9-C10-O11 -3°; N9-C10-C12-C13 140°; hydrogen bond N24-H···O11 2.05 Å,0.77

COC(=O)c1ccc(NC(=O)[C@H]2CCCC[C@]34CCC[C@@H]3C[C@@H]24)[nH]1

conformer,shape,ΔE (kcal/mol)
1,C1-O2-C3-O4 0°; O2-C3-C5-C6 0°; C7-C8-N9-C10 178°; C8-N9-C10-O11 2°; N9-C10-C12-C13 31°; hydrogen bond N24-H···O11 2.06 Å,0.00
2,C1-O2-C3-O4 1°; O2-C3-C5-C6 -180°; C7-C8-N9-C10 179°; C8-N9-C10-O11 -1°; N9-C10-C12-C13 27°; hydrogen bond N24-H···O11 2.04 Å,0.51
3,C1-O2-C3-O4 0°; O2-C3-C5-C6 180°; C7-C8-N9-C10 179°; C8-N9-C10-O11 1°; N9-C10-C12-C13 34°; hydrogen bond N24-H···O11 2.04 Å,0.53
4,C1-O2-C3-O4 -1°; O2-C3-C5-C6 -1°; C7-C8-N9-C10 -174°; C8-N9-C10-O11 -7°; N9-C10-C12-C13 179°; hydrogen bond N24-H···O11 2.06 Å,0.79
5,C1-O2-C3-O4 0°; O2-C3-C5-C6 179°; C7-C8-N9-C10 -175°; C8-N9-C10-O11 -7°; N9-C10-C12-C13 180°; hydrogen bond N24-H···O11 2.05 Å,1.28

COC(=O)c1ccc(NC(=O)[C@H]2CCCC[C@@]34CCC[C@H]3C[C@H]24)[nH]1

conformer,shape,ΔE (kcal/mol)
1,C1-O2-C3-O4 0°; O2-C3-C5-C6 0°; C7-C8-N9-C10 -179°; C8-N9-C10-O11 -2°; N9-C10-C12-C13 130°; hydrogen bond N24-H···O11 2.05 Å,0.00
2,C1-O2-C3-O4 0°; O2-C3-C5-C6 0°; C7-C8-N9-C10 178°; C8-N9-C10-O11 2°; N9-C10-C12-C13 104°; hydrogen bond N24-H···O11 2.06 Å,0.02
3,C1-O2-C3-O4 0°; O2-C3-C5-C6 -179°; C7-C8-N9-C10 -179°; C8-N9-C10-O11 0°; N9-C10-C12-C13 -139°; hydrogen bond N24-H···O11 2.04 Å,0.66
4,C1-O2-C3-O4 0°; O2-C3-C5-C6 0°; C7-C8-N9-C10 180°; C8-N9-C10-O11 0°; N9-C10-C12-C13 -28°; hydrogen bond N24-H···O11 2.06 Å,1.14